## Enthalpies of isomers, computed (gas phase, 298.15 K, ±0.013 eV)

### C5H5NO3

isomer	relative enthalpy (eV)
O=Cc1coc(CO)n1	1.003
Cc1coc(C(=O)O)n1	0.000
CC(=O)Oc1cocn1	0.471
COC(=O)c1ncco1	0.673
CC(=O)c1coc(O)n1	0.408

### C13H18F5NO4

isomer	relative enthalpy (eV)
C[C@@H]1[C@](CN)(C(F)F)CC[C@@](C(=O)O)(C(F)(F)F)[C@@]1(C=O)CO	0.015
C[C@@H]1[C@@](CN)(C(F)F)CC[C@@](C(=O)O)(C(F)(F)F)[C@@]1(C=O)CO	0.000
C[C@@H]1[C@@](CN)(C(F)F)CC[C@@](C(=O)O)(C(F)(F)F)[C@]1(C=O)CO	0.070
C[C@@H]1[C@@](CN)(C(F)F)CC[C@](C(=O)O)(C(F)(F)F)[C@@]1(C=O)CO	0.123

### C9H10O2

isomer	relative enthalpy (eV)
C#C[C@@H]1C(=O)OC[C@@H]1CC=C	0.014
C#C[C@@H]1C(=O)OC[C@H]1CC=C	0.000

### C12H17N

isomer	relative enthalpy (eV)
CN(C)[C@@H]1C[C@@H]1Cc1ccccc1	0.060
CN(C)[C@@H]1C[C@H]1Cc1ccccc1	0.000

### C12H23N5O2S

isomer	relative enthalpy (eV)
CN[C@@H]1CN(CSc2ncco2)[C@](O)(CN)NC[C@H]1C	0.000
CN[C@@H]1CN(CSc2ncco2)[C@@](O)(CN)NC[C@H]1C	0.060
CN[C@@H]1CN(CSc2ncco2)[C@](O)(CN)NC[C@@H]1C	0.057
CN[C@@H]1CN(CSc2ncco2)[C@@](O)(CN)NC[C@@H]1C	0.112

### C15H15BrFN3OS

isomer	relative enthalpy (eV)
C[C@@](F)(c1ccc(C=O)cc1)[C@H]1Nc2nsnc2CC[C@H]1Br	0.092
C[C@@](F)(c1ccc(C=O)cc1)[C@@H]1Nc2nsnc2CC[C@@H]1Br	0.042
C[C@@](F)(c1ccc(C=O)cc1)[C@H]1Nc2nsnc2CC[C@@H]1Br	0.000
C[C@@](F)(c1ccc(C=O)cc1)[C@@H]1Nc2nsnc2CC[C@H]1Br	0.010

### C8H9NO3S

isomer	relative enthalpy (eV)
C[S@@](=O)[C@H]1NC(=O)[C@@H]1c1ccco1	0.000
C[S@@](=O)[C@@H]1NC(=O)[C@H]1c1ccco1	0.008
C[S@@](=O)[C@@H]1NC(=O)[C@@H]1c1ccco1	0.027
C[S@@](=O)[C@H]1NC(=O)[C@H]1c1ccco1	0.075

### C13H21N3OS

isomer	relative enthalpy (eV)
CSc1cnc2c(n1)C[C@@H](N(C)C)CC[C@H]2CO	0.092
CSc1cnc2c(n1)C[C@@H](N(C)C)CC[C@@H]2CO	0.000